Enthalpies of isomers, calculated (isolated molecules, 298.15 K, machine-learned potential, ±0.3 kcal/mol):

C15H22N2O

isomer: ΔH relative to the lowest isomer listed (kcal/mol)
- CC(=O)N[C@H]1CCC[C@H](C(C)C)c2ccncc21: 0.0
- CC(=O)N[C@H]1CCC[C@@H](C(C)C)c2ccncc21: 0.1

C5H9NO

- NC/C=C/[C@H]1CO1: 21.0
- C/C=C/C=N/CO: 0.0